**Conformers of NCC[C@H](O)[C@H](O)S (calculated, gas phase, atoms numbered as in the SMILES, hydrogens last, from a machine-learned potential, ±0.4 kJ/mol)**

conformer: shape | energy above the lowest (kJ/mol)
- 1: H9-N1-C2-C3 -170°; N1-C2-C3-C4 64°; C2-C3-C4-O5 -67°; C3-C4-O5-H16 42°; C3-C4-C6-O7 -177°; hydrogen bond O5-H···N1 1.92 Å; hydrogen bond O7-H···O5 2.22 Å | 0.0
- 2: H9-N1-C2-C3 178°; N1-C2-C3-C4 -80°; C2-C3-C4-O5 -169°; C3-C4-O5-H16 -169°; C3-C4-C6-O7 -69°; hydrogen bond O7-H···N1 1.78 Å | 5.3
- 3: H9-N1-C2-C3 72°; N1-C2-C3-C4 64°; C2-C3-C4-O5 -65°; C3-C4-O5-H16 39°; C3-C4-C6-O7 174°; hydrogen bond O5-H···N1 1.91 Å; hydrogen bond O7-H···O5 2.05 Å | 11.7
- 4: H9-N1-C2-C3 170°; N1-C2-C3-C4 -60°; C2-C3-C4-O5 67°; C3-C4-O5-H16 -44°; C3-C4-C6-O7 -48°; hydrogen bond O5-H···N1 1.96 Å | 12.6
- 5: H9-N1-C2-C3 -53°; N1-C2-C3-C4 -61°; C2-C3-C4-O5 -59°; C3-C4-O5-H16 -179°; C3-C4-C6-O7 -177° | 13.0